Reaction enthalpies from bond strengths, calculated (isolated molecules, 298.15 K, bond dissociation enthalpies in kJ/mol, machine-learned potential, ±2 kJ/mol):

CCOCC1CCNC1 + C (methane) -> COCC1CCNC1 + CC (ethane)
Broken: O-C in CCOCC1CCNC1 358, C-H in C (methane) 438
Formed: O-C in COCC1CCNC1 349, C-H in CC (ethane) 423
ΔH = 796 - 772 = 24 kJ/mol

CCOCCC1CCC1 + Cl (hydrogen chloride) -> CCl (chloromethane) + COCCC1CCC1
Broken: C-C in CCOCCC1CCC1 365, Cl-H in Cl (hydrogen chloride) 431
Formed: C-Cl in CCl (chloromethane) 350, C-H in COCCC1CCC1 402
ΔH = 796 - 752 = 44 kJ/mol